Tautomers, calculated (gas phase, 298.15 K, machine-learned potential, ±0.02 eV)

tautomer A: tautomer B | ΔH (A to B) (eV) | ΔG (A to B) (eV) | B at equilibrium (%)
C=Cc1ccc(C(=C)O)s1: C=Cc1ccc(C(C)=O)s1 | -0.597 | -0.618 | >99